Vibrations (calculated, gas phase, harmonic):

C1C[C@]2(Sc3nnn[nH]3)COC[C@H]12, C7H10N4OS:

Vibrational wavenumbers, cm⁻¹: 31, 72, 78, 101, 211, 230, 256, 264, 302, 382, 410, 469, 527, 540, 605, 689, 713, 724, 750, 804, 872, 898, 941, 945, 975, 991, 993, 1038, 1050, 1058, 1075, 1083, 1116, 1130, 1167, 1189, 1215, 1236, 1251, 1261, 1269, 1283, 1300, 1331, 1335, 1362, 1394, 1402, 1471, 1494, 1502, 1512, 1518, 3034, 3047, 3067, 3076, 3115, 3121, 3123, 3132, 3142, 3666
Zero-point energy: 113.4 kcal/mol
Entropy at 298.15 K (vibrations below 60 cm^-1 counted as 60): 439.3 J/(mol K)
Rotational constants (GHz): 1.461, 0.524, 0.453

C1C[C@]23C[C@H]2CC[C@H]3CN1, C9H15N:

Vibrational wavenumbers, cm⁻¹: 142, 173, 263, 296, 328, 348, 408, 468, 492, 497, 619, 637, 673, 776, 827, 836, 853, 889, 917, 940, 943, 964, 979, 988, 1031, 1040, 1068, 1075, 1095, 1116, 1140, 1150, 1184, 1195, 1213, 1236, 1268, 1297, 1317, 1328, 1332, 1344, 1366, 1371, 1386, 1399, 1426, 1480, 1488, 1492, 1497, 1500, 1501, 1522, 2976, 3013, 3022, 3031, 3039, 3054, 3070, 3082, 3086, 3091, 3107, 3131, 3174, 3216, 3508
Zero-point energy: 144.0 kcal/mol
Entropy at 298.15 K (vibrations below 60 cm^-1 counted as 60): 365.0 J/(mol K)
Rotational constants (GHz): 2.460, 1.245, 0.969

C1C[C@]23CC[C@H]2NCO[C@H]3CN1, C9H16N2O:

Vibrational wavenumbers, cm⁻¹: 133, 156, 197, 242, 279, 308, 344, 380, 399, 427, 461, 490, 534, 596, 647, 681, 730, 746, 788, 842, 875, 895, 905, 943, 950, 981, 988, 1010, 1014, 1020, 1072, 1102, 1109, 1138, 1156, 1174, 1188, 1202, 1220, 1226, 1234, 1253, 1270, 1279, 1313, 1327, 1332, 1340, 1356, 1369, 1390, 1392, 1404, 1422, 1481, 1484, 1490, 1499, 1502, 1504, 1508, 1519, 2917, 3007, 3012, 3036, 3041, 3046, 3063, 3067, 3073, 3093, 3104, 3120, 3134, 3134, 3513, 3543
Zero-point energy: 158.9 kcal/mol
Entropy at 298.15 K (vibrations below 60 cm^-1 counted as 60): 393.5 J/(mol K)
Rotational constants (GHz): 1.550, 0.934, 0.690